Calculated bond lengths and angles (isolated molecules, atoms numbered as in the SMILES, hydrogens last):

**N#Cc1ccc(/C=C\C=C\[C@@H]2CO2)cc1**

bond: length (Å)
N1#C2: 1.158
C2-C3: 1.434
C3:C4: 1.397
C4:C5: 1.385
C5:C6: 1.400
C6-C7: 1.469
C7=C8: 1.347
C8-C9: 1.450
C9=C10: 1.342
C10-C11: 1.469
C11-C12: 1.466
C12-O13: 1.425
C6:C14: 1.400
C14:C15: 1.387
C15:C3: 1.396
O13-C11: 1.437

angle: value (degrees)
N1-C2-C3: 180.0
C2-C3-C4: 120.0
C2-C3-C15: 120.0
C4-C3-C15: 120.0
C3-C4-C5: 119.6
C4-C5-C6: 121.1
C5-C6-C7: 119.1
C5-C6-C14: 118.5
C7-C6-C14: 122.4
C6-C7-C8: 127.0
C7-C8-C9: 126.8
C8-C9-C10: 122.7
C9-C10-C11: 123.2
C10-C11-C12: 120.9

**N#Cc1ccc(/C=C\C=C/CF)cc1**

bond: length (Å)
N1#C2: 1.158
C2-C3: 1.434
C3:C4: 1.396
C4:C5: 1.386
C5:C6: 1.400
C6-C7: 1.468
C7=C8: 1.347
C8-C9: 1.454
C9=C10: 1.343
C10-C11: 1.488
C11-F12: 1.391
C6:C13: 1.400
C13:C14: 1.385
C14:C3: 1.397

angle: value (degrees)
N1-C2-C3: 179.9
C2-C3-C4: 120.0
C2-C3-C14: 120.0
C4-C3-C14: 120.0
C3-C4-C5: 119.8
C4-C5-C6: 120.9
C5-C6-C7: 122.5
C5-C6-C13: 118.5
C7-C6-C13: 119.0
C6-C7-C8: 127.3
C7-C8-C9: 126.0
C8-C9-C10: 125.8
C9-C10-C11: 126.1
C10-C11-F12: 109.4